# Conformers, calculated (gas phase, atoms numbered as in the SMILES, hydrogens last, ±0.1 kcal/mol)

## CC[C@@H]1OCC[C@H]2CC[C@]21F

conformer: shape | energy above the lowest (kcal/mol)
- 1: C1-C2-C3-O4 -65° | 0.00
- 2: C1-C2-C3-O4 -176° | 0.39
- 3: C1-C2-C3-O4 43° | 1.91
- 4: C1-C2-C3-O4 -62° | 3.42
- 5: C1-C2-C3-O4 -50°; C2 on C3 axial; C8 on C7 axial; C9 on C10 axial; F11 on C10 equatorial | 3.99

## CC[C@@H]1OCC[C@@H]2CCCCC[C@H]21

- 1: C1-C2-C3-O4 -63°; C2 on C3 equatorial; C8 on C7 equatorial; C12 on C13 equatorial | 0.00
- 2: C1-C2-C3-O4 68°; C2 on C3 equatorial; C8 on C7 equatorial; C12 on C13 equatorial | 0.34
- 3: C1-C2-C3-O4 -54°; C2 on C3 equatorial; C8 on C7 equatorial; C12 on C13 equatorial | 0.38
- 4: C1-C2-C3-O4 68°; C2 on C3 equatorial; C8 on C7 equatorial; C12 on C13 equatorial | 0.61
- 5: C1-C2-C3-O4 70°; C2 on C3 equatorial; C8 on C7 equatorial; C12 on C13 equatorial | 1.28

## CC[C@@H]1OCC[C@H]2CCCCC[C@@H]21

- 1: C1-C2-C3-O4 -52°; C2 on C3 axial; C8 on C7 equatorial; C12 on C13 equatorial | 0.00
- 2: C1-C2-C3-O4 -139°; C2 on C3 axial; C8 on C7 equatorial; C12 on C13 equatorial | 2.18
- 3: C1-C2-C3-O4 -67° | 2.62
- 4: C1-C2-C3-O4 -174° | 3.02
- 5: C1-C2-C3-O4 -50°; C2 on C3 axial; C8 on C7 equatorial; C12 on C13 equatorial | 3.49

## CC[C@@H]1OCCC[C@H]1F

- 1: C1-C2-C3-O4 -63°; C2 on C3 equatorial; F9 on C8 equatorial | 0.00
- 2: C1-C2-C3-O4 59°; C2 on C3 equatorial; F9 on C8 equatorial | 0.73
- 3: C1-C2-C3-O4 -167°; C2 on C3 equatorial; F9 on C8 equatorial | 1.57
- 4: C1-C2-C3-O4 -55°; C2 on C3 axial; F9 on C8 axial | 2.83
- 5: C1-C2-C3-O4 -166°; C2 on C3 axial; F9 on C8 axial | 3.74

## CC[C@@H]1OCCC[C@H]1N

- 1: C1-C2-C3-O4 -59°; C7-C8-N9-H23 -47°; C2 on C3 equatorial; N9 on C8 equatorial | 0.00
- 2: C1-C2-C3-O4 65°; C7-C8-N9-H23 -168°; C2 on C3 equatorial; N9 on C8 equatorial | 0.49
- 3: C1-C2-C3-O4 -144°; C7-C8-N9-H23 -166°; C2 on C3 equatorial; N9 on C8 equatorial | 2.26
- 4: C1-C2-C3-O4 -53°; C7-C8-N9-H23 -47°; C2 on C3 axial; N9 on C8 axial | 2.72
- 5: C1-C2-C3-O4 -54°; C7-C8-N9-H23 76°; C2 on C3 axial; N9 on C8 axial | 2.75

## CC[C@@H]1OCNC[C@H]1C#C[C@@H]1CC[C@@H]2SCC[C@H]2NC1

- 1: C1-C2-C3-O4 -54°; C2 on C3 axial; C9 on C8 axial | 0.00
- 2: C1-C2-C3-O4 -161°; C2 on C3 axial; C9 on C8 axial | 0.65
- 3: C1-C2-C3-O4 -63°; C2 on C3 equatorial; C9 on C8 equatorial | 0.83
- 4: C1-C2-C3-O4 -62°; C2 on C3 equatorial; C9 on C8 equatorial | 1.38
- 5: C1-C2-C3-O4 -52°; C2 on C3 axial; C9 on C8 axial | 1.62